Computed proton affinities (isolated molecules, 298.15 K, ±0.5 kcal/mol)

Nc1ccc(C2C=CCC2)cc1:

| ion formed | atom | proton affinity (kcal/mol) |
| --- | --- | --- |
| [NH3+]c1ccc(C2C=CCC2)cc1 | N | 213.7 |

O=C(O)C1=CCCC1Cl:

| ion formed | atom | proton affinity (kcal/mol) |
| --- | --- | --- |
| OC(=[OH+])C1=CCCC1Cl | O | 200.2 |

O=C(O)C1C=CCC1:

| ion formed | atom | proton affinity (kcal/mol) |
| --- | --- | --- |
| OC(=[OH+])C1C=CCC1 | O | 198.0 |

O=C(O)C1CCC=C1c1ccc(F)cc1:

| ion formed | atom | proton affinity (kcal/mol) |
| --- | --- | --- |
| OC(=[OH+])C1CCC=C1c1ccc(F)cc1 | O | 200.5 |

O=C(O)CC1=CCCC1:

| ion formed | atom | proton affinity (kcal/mol) |
| --- | --- | --- |
| OC(=[OH+])CC1=CCCC1 | O | 198.6 |

O=C(O)CC1=CCCC1c1cccs1:

| ion formed | atom | proton affinity (kcal/mol) |
| --- | --- | --- |
| OC(=[OH+])CC1=CCCC1c1cccs1 | O | 204.3 |
| O=C([OH2+])CC1=CCCC1c1cccs1 | O | 187.8 |

O=C(O)CC1CCC=C1C1CCC1:

| ion formed | atom | proton affinity (kcal/mol) |
| --- | --- | --- |
| OC(=[OH+])CC1CCC=C1C1CCC1 | O | 204.6 |

O=CC1=CCCC1:

| ion formed | atom | proton affinity (kcal/mol) |
| --- | --- | --- |
| [OH+]=CC1=CCCC1 | O | 201.7 |

O=CC1CCC=C1CF:

| ion formed | atom | proton affinity (kcal/mol) |
| --- | --- | --- |
| [OH+]=CC1CCC=C1CF | O | 200.0 |